**Computed reaction energies (gas phase, 298.15 K, ±0.03 eV)**

reaction: type; heat of reaction (eV); Gibbs energy of reaction (eV); log10 K
C=CCc1ccc(O)[nH]1 + chlorine, ClCl → C=CCc1cc(Cl)c(O)[nH]1 + hydrogen chloride, Cl: chlorination of the aromatic ring; -1.231; -1.202; 20.3
C=CCc1ccc(O)[nH]1 + bromine, BrBr → Oc1ccc(CC(Br)CBr)[nH]1: addition of bromine to the C=C bond; -1.350; -0.827; 14.0
C=CCc1ccc(SC)[nH]1 + hydrogen, [H][H] → CCCc1ccc(SC)[nH]1: hydrogenation of the C=C bond; -1.281; -0.900; 15.2
C=CCc1ccc(SC)[nH]1 + nitric acid, O[N+](=O)[O-] → C=CCc1cc([N+](=O)[O-])c(SC)[nH]1 + water, O: nitration of the aromatic ring with nitric acid; -1.309; -1.222; 20.7
C=CCc1ccc[nH]1 + water, O → CC(O)Cc1ccc[nH]1: addition of water to the C=C bond; -0.621; -0.114; 1.9
C=CCc1ccc[nH]1 + chlorine, ClCl → C=CCc1cc(Cl)c[nH]1 + hydrogen chloride, Cl: chlorination of the aromatic ring; -1.194; -1.170; 19.8